Conformers, calculated (gas phase, atoms numbered as in the SMILES, hydrogens last, ±0.004 eV)

COC(=O)ON([C@@H](O)S(N)(=O)=O)[C@H]1CCO[C@@H](OC)N1:

conformer: shape, energy above the lowest (eV)
1: C1-O2-C3-O4 -7°; O2-C3-O5-N6 170°; C3-O5-N6-C7 81°; O5-N6-C7-O8 -95°; N6-C7-O8-H25 39°; N6 on C13 equatorial; O18 on C17 equatorial; hydrogen bond O8-H···O4 1.83 Å, 0.000
2: C1-O2-C3-O4 -7°; O2-C3-O5-N6 172°; C3-O5-N6-C7 81°; O5-N6-C7-O8 -96°; N6-C7-O8-H25 39°; hydrogen bond O8-H···O4 1.83 Å, 0.055
3: C1-O2-C3-O4 3°; O2-C3-O5-N6 -169°; C3-O5-N6-C7 -102°; O5-N6-C7-O8 70°; N6-C7-O8-H25 22°; hydrogen bond O8-H···O4 2.05 Å; hydrogen bond N20-H···O11 2.20 Å, 0.119
4: C1-O2-C3-O4 -177°; O2-C3-O5-N6 173°; C3-O5-N6-C7 121°; O5-N6-C7-O8 167°; N6-C7-O8-H25 159°; hydrogen bond O8-H···O11 2.16 Å; hydrogen bond N10-H···O4 1.99 Å, 0.179
5: C1-O2-C3-O4 3°; O2-C3-O5-N6 170°; C3-O5-N6-C7 -116°; O5-N6-C7-O8 -42°; N6-C7-O8-H25 49°; hydrogen bond N20-H···O8 2.27 Å, 0.268

COC(=O)ON([C@@H](O)S(N)(=O)=O)[C@H]1CCO[C@H](OC)N1:

1: C1-O2-C3-O4 4°; O2-C3-O5-N6 177°; C3-O5-N6-C7 -115°; O5-N6-C7-O8 -38°; N6-C7-O8-H25 68°; N6 on C13 equatorial; O18 on C17 axial; hydrogen bond N10-H···O4 2.10 Å, 0.000
2: C1-O2-C3-O4 3°; O2-C3-O5-N6 178°; C3-O5-N6-C7 -114°; O5-N6-C7-O8 -46°; N6-C7-O8-H25 70°; hydrogen bond N10-H···O4 1.99 Å, 0.040
3: C1-O2-C3-O4 4°; O2-C3-O5-N6 177°; C3-O5-N6-C7 -114°; O5-N6-C7-O8 -40°; N6-C7-O8-H25 75°; hydrogen bond N10-H···O4 2.01 Å, 0.230
4: C1-O2-C3-O4 2°; O2-C3-O5-N6 -169°; C3-O5-N6-C7 -102°; O5-N6-C7-O8 69°; N6-C7-O8-H25 26°; hydrogen bond O8-H···O4 2.08 Å; hydrogen bond N20-H···O12 2.28 Å, 0.231
5: C1-O2-C3-O4 1°; O2-C3-O5-N6 177°; C3-O5-N6-C7 -127°; O5-N6-C7-O8 -51°; N6-C7-O8-H25 174°; N6 on C13 equatorial; O18 on C17 axial, 0.292

COC(=O)ON([C@@H]1CCO[C@@H](OC)N1)[C@@H](O)S(N)(=O)=O:

1: C1-O2-C3-O4 -1°; O2-C3-O5-N6 180°; C3-O5-N6-C7 -115°; O5-N6-C7-C8 67°; O10-C11-O12-C13 -173°; N6 on C7 equatorial; O12 on C11 axial; hydrogen bond O16-H···N14 1.81 Å, 0.000
2: C1-O2-C3-O4 0°; O2-C3-O5-N6 174°; C3-O5-N6-C7 -124°; O5-N6-C7-C8 70°; O10-C11-O12-C13 -62°; N6 on C7 equatorial; O12 on C11 axial; hydrogen bond N14-H···O16 2.20 Å; hydrogen bond N18-H···O4 2.18 Å, 0.002
3: C1-O2-C3-O4 3°; O2-C3-O5-N6 -165°; C3-O5-N6-C7 134°; O5-N6-C7-C8 60°; O10-C11-O12-C13 -173°; N6 on C7 equatorial; O12 on C11 axial; hydrogen bond O16-H···O4 2.00 Å, 0.143
4: C1-O2-C3-O4 -2°; O2-C3-O5-N6 -168°; C3-O5-N6-C7 -97°; O5-N6-C7-C8 -76°; O10-C11-O12-C13 -63°; N6 on C7 equatorial; O12 on C11 axial; hydrogen bond O16-H···N14 1.85 Å, 0.175
5: C1-O2-C3-O4 179°; O2-C3-O5-N6 176°; C3-O5-N6-C7 116°; O5-N6-C7-C8 -55°; O10-C11-O12-C13 -168°; N6 on C7 equatorial; O12 on C11 axial; hydrogen bond O16-H···N14 1.85 Å, 0.221